Reaction energies, computed (isolated molecules, 298.15 K, from a machine-learned potential, ±0.03 eV)

| reaction | type | reaction enthalpy (eV) | ΔG (eV) |
| --- | --- | --- | --- |
| C#Cc1csc(C=O)n1 + methane (C) → C#Cc1csc(C)n1 + formaldehyde (C=O) | exchange of groups with methane | 0.394 | 0.309 |
| C#Cc1csc(C=O)n1 + hydrogen ([H][H]) → C#Cc1csc(CO)n1 | hydrogenation of the C=O bond | -0.736 | -0.375 |
| C#Cc1csc(C=O)n1 + hydrogen ([H][H]) → C=Cc1csc(C=O)n1 | hydrogenation of the C#C bond to C=C | -1.927 | -1.540 |
| C#Cc1csc(C=O)n1 + hydroxylamine (NO) → C#Cc1csc(C=NO)n1 + water (O) | oxime formation | -0.612 | -0.537 |